# Geometry (computed, gas phase, Å, at the energy minimum)

31
C14H13NO3
C -1.632 2.784 -0.549
C 0.799 0.154 -1.445
C 1.679 -0.648 -3.627
O -0.372 0.996 -1.432
C 0.834 -0.744 -0.230
C -0.342 -1.218 0.347
C -0.353 1.988 -0.525
H -3.504 2.935 0.570
H 2.564 -0.036 -3.516
C 2.131 -2.005 1.367
N 1.061 -4.077 3.980
H 1.604 -1.261 -4.512
C -2.094 1.878 1.862
C 2.066 -1.141 0.285
H -1.197 -2.444 1.889
O -2.677 1.015 0.868
H 1.685 0.789 -1.450
C -0.287 -2.079 1.433
H -1.372 3.838 -0.457
C 0.719 -0.646 -2.706
H -1.300 -0.890 -0.029
C 0.949 -2.475 1.944
H 3.084 -2.310 1.773
H -1.035 1.731 2.024
O 0.574 2.201 0.214
C 1.009 -3.362 3.071
H 2.978 -0.767 -0.158
H -2.143 2.625 -1.497
H -2.706 2.025 2.741
C -2.557 2.407 0.582
H -0.165 -1.262 -2.819
SMILES: C=C[C@@H](OC(=O)C[C@@H]1CO1)c1ccc(C#N)cc1